## Calculated torsional energies (isolated molecules, the rest relaxed at each angle, atoms numbered as in the SMILES, hydrogens last, ±0.1 kcal/mol)

### O=[N+]([O-])c1ccc(-c2nccc([SiH3])n2)cc1

O1-N2-C4-C5 angle (degrees),energy (kcal/mol)
0,0.0
60,3.5
120,3.5
180,0.0
240,3.5
300,3.5

### [SiH3]CSCCl

C2-S3-C4-Cl5 angle (degrees),energy (kcal/mol)
0,5.2
60,0.0
120,3.4
180,2.7
240,3.4
300,0.0

### Cl/C=C/Cc1ccncc1

C2-C3-C4-C5 angle (degrees),energy (kcal/mol)
0,0.0
60,2.6
120,0.2
180,2.6
240,0.2
300,2.6

### O=C1C[C@@H](c2ccco2)N1

C3-C4-C5-C6 angle (degrees),energy (kcal/mol)
0,0.7
60,0.7
120,1.1
180,1.8
240,0.2
300,2.1

### CC[C@@H]1CC[C@@H](c2ccco2)C1=O

C5-C6-C7-C8 angle (degrees),energy (kcal/mol)
0,1.4
60,1.4
120,0.3
180,1.1
240,0.0
300,3.2